# Computed conformers (isolated molecules, atoms numbered as in the SMILES, hydrogens last, machine-learned potential, ±0.1 kcal/mol)

## C1N[C@@H]2OCOC[C@H]2CO1

conformer: shape, energy above the lowest (kcal/mol)
1: O4 on C3 equatorial; C7 on C8 equatorial; N2 on C3 equatorial; C9 on C8 equatorial, 0.00
2: O4 on C3 equatorial; C7 on C8 equatorial; N2 on C3 equatorial; C9 on C8 equatorial, 3.23
3: differs in other angles, 4.68

## CC(=O)/C(C)=C/C(C)C

1: C1-C2-C4-C5 180°; C4-C6-C7-C8 119°, 0.00
2: C1-C2-C4-C5 0°; C4-C6-C7-C8 112°, 2.16
3: C1-C2-C4-C5 -180°; C4-C6-C7-C8 64°, 3.17
4: C1-C2-C4-C5 -9°; C4-C6-C7-C8 62°, 5.41

## O/N=C/[C@@]1(Cl)CC[C@@H](F)[C@@H](F)C1

1: H13-O1-N2-C3 180°; N2-C3-C4-Cl5 121°; C3 on C4 equatorial; Cl5 on C4 axial; F9 on C8 axial; F11 on C10 equatorial, 0.00
2: H13-O1-N2-C3 180°; N2-C3-C4-Cl5 -121°; C3 on C4 equatorial; Cl5 on C4 axial; F9 on C8 axial; F11 on C10 equatorial, 0.11
3: H13-O1-N2-C3 179°; N2-C3-C4-Cl5 -107°; C3 on C4 axial; Cl5 on C4 equatorial; F9 on C8 equatorial; F11 on C10 axial, 1.80
4: H13-O1-N2-C3 -178°; N2-C3-C4-Cl5 100°; C3 on C4 axial; Cl5 on C4 equatorial; F9 on C8 equatorial; F11 on C10 axial, 3.74
5: H13-O1-N2-C3 -180°; N2-C3-C4-Cl5 124°, 5.55

## O/N=C/[C@@]1(Cl)CC[C@H](F)[C@H](F)C1

1: H13-O1-N2-C3 178°; N2-C3-C4-Cl5 119°; C3 on C4 axial; Cl5 on C4 equatorial; F9 on C8 axial; F11 on C10 equatorial, 0.00
2: H13-O1-N2-C3 -179°; N2-C3-C4-Cl5 -116°; C3 on C4 axial; Cl5 on C4 equatorial; F9 on C8 axial; F11 on C10 equatorial, 0.29
3: H13-O1-N2-C3 179°; N2-C3-C4-Cl5 126°; C3 on C4 equatorial; Cl5 on C4 axial; F9 on C8 equatorial; F11 on C10 axial, 2.44
4: H13-O1-N2-C3 179°; N2-C3-C4-Cl5 123°, 5.36
5: H13-O1-N2-C3 180°; N2-C3-C4-Cl5 -1°; C3 on C4 equatorial; Cl5 on C4 axial; F9 on C8 equatorial; F11 on C10 axial, 5.69

## O=C1O[C@@H]([N+](=O)[O-])C[C@@H]1F

1: O3-C4-N5-O6 -142°, 0.00
2: O3-C4-N5-O6 45°, 2.51

## O=C1O[C@@H]([N+](=O)[O-])C[C@H]1F

1: O3-C4-N5-O6 17°, 0.00
2: O3-C4-N5-O6 41°, 1.36